A distorted molecule, calculated positions (Å) and forces (eV/Å, ±0.009). Atoms in the order of the SMILES, hydrogens last

S=C(CC1CC1)OCc1cccs1

Energy above the relaxed shape: 1.666 eV

25
positions, forces
S -1.556 -2.351 -0.374 -0.246 0.350 0.091
C -1.387 -0.831 -0.944 1.260 0.114 -1.303
C -2.295 0.323 -0.819 -1.983 -3.679 4.450
C -1.950 0.960 0.508 -0.842 -0.731 2.011
C -0.807 1.901 0.553 -0.715 0.657 3.637
C -2.262 2.417 0.651 0.450 0.416 1.518
O -0.314 -0.363 -1.632 0.548 -1.620 0.410
C 0.829 -1.276 -1.750 0.632 1.264 -3.836
C 1.784 -1.163 -0.707 2.956 2.027 4.412
C 1.997 -1.913 0.454 -2.814 -0.779 -2.621
C 2.842 -1.346 1.376 0.100 -5.717 5.005
C 3.404 -0.223 1.102 1.518 4.139 -1.372
S 2.783 0.328 -0.367 -0.798 0.057 -2.302
H -2.262 0.993 -1.547 0.554 2.695 -3.337
H -3.313 -0.108 -0.751 0.334 0.481 -0.044
H -2.136 0.340 1.467 0.353 0.852 -1.978
H -0.274 2.104 -0.299 1.134 0.338 -1.923
H -0.211 1.999 1.526 -0.909 -0.335 -1.646
H -2.697 2.935 -0.178 -0.008 0.113 -0.388
H -2.592 2.819 1.648 0.416 -0.642 -1.213
H 1.324 -0.952 -2.766 -1.086 -0.547 1.812
H 0.602 -2.322 -1.832 -0.898 -0.297 -0.156
H 1.346 -2.793 0.590 0.793 0.329 0.210
H 3.073 -1.943 2.329 -0.303 1.068 -1.443
H 4.144 0.409 1.600 -0.446 -0.551 0.005